**Computed electron affinities of radicals (isolated molecules, 298.15 K, ±0.02 eV)**

radical	anion	electron affinity (eV)
COC(=O)[CH]O	COC(=O)[CH-]O	1.161
C=CCO[CH]C(=O)O	C=CCO[CH-]C(=O)O	1.524
[CH2]C(=O)CCC(=O)Br	[CH2-]C(=O)CCC(=O)Br	2.319
COC(=O)C[O]	COC(=O)C[O-]	2.320
C#CC1CC([O])CO1	C#CC1CC([O-])CO1	2.355
CC(=O)[CH]CC(=O)Br	CC(=O)[CH-]CC(=O)Br	2.429
CC(=O)C[CH]C(=O)Br	CC(=O)C[CH-]C(=O)Br	2.975
[C]#CC1CC(O)CO1	[C-]#CC1CC(O)CO1	3.512
C=CCOCC([O])=O	C=CCOCC(=O)[O-]	3.665
COS([O])(=O)=O	COS(=O)(=O)[O-]	4.748